## Enthalpies of isomers, calculated (isolated molecules, 298.15 K)

### C9H19O3PS (±1 kJ/mol)

{"isomer": "CP(C)O[C@H]1CCCC[C@@H]1S(C)(=O)=O", "enthalpy_above_the_lowest_of_these_kj_per_mol": 0}
{"isomer": "CP(C)O[C@H]1CCCC[C@H]1S(C)(=O)=O", "enthalpy_above_the_lowest_of_these_kj_per_mol": 1}

### C17H14O4 (±4 kJ/mol)

{"isomer": "O=C(O)c1cccc(C(=O)Oc2ccc3c(c2)CCC3)c1", "enthalpy_above_the_lowest_of_these_kj_per_mol": 0}
{"isomer": "O=C(CCOc1ccco1)Oc1ccc2ccccc2c1", "enthalpy_above_the_lowest_of_these_kj_per_mol": 175}
{"isomer": "COC(=O)c1ccc(C(=O)c2cccc3c2CCO3)cc1", "enthalpy_above_the_lowest_of_these_kj_per_mol": 100}

### C4H6O4 (±1.5 kJ/mol)

{"isomer": "CO[C@H]1O[C@@H]1C(=O)O", "enthalpy_above_the_lowest_of_these_kj_per_mol": 180}
{"isomer": "CC(=O)OC(=O)CO", "enthalpy_above_the_lowest_of_these_kj_per_mol": 42}
{"isomer": "COC(=O)C(=O)CO", "enthalpy_above_the_lowest_of_these_kj_per_mol": 109}
{"isomer": "C1OOO[C@H]1[C@@H]1CO1", "enthalpy_above_the_lowest_of_these_kj_per_mol": 700}
{"isomer": "O=C(O)[C@H]1O[C@@H]1CO", "enthalpy_above_the_lowest_of_these_kj_per_mol": 152}
{"isomer": "O=C(O)C[C@H]1O[C@H]1O", "enthalpy_above_the_lowest_of_these_kj_per_mol": 118}
{"isomer": "O=C(O)C(=O)CCO", "enthalpy_above_the_lowest_of_these_kj_per_mol": 55}
{"isomer": "COC(=O)CC(=O)O", "enthalpy_above_the_lowest_of_these_kj_per_mol": 0}

### C11H19NO (±1 kJ/mol)

{"isomer": "CC(=O)N[C@@H]1CC[C@H](C2CC2)CC1", "enthalpy_above_the_lowest_of_these_kj_per_mol": 6}
{"isomer": "CC(=O)N[C@@H]1CC[C@@H](C2CC2)CC1", "enthalpy_above_the_lowest_of_these_kj_per_mol": 0}

### C8H15NO3S (±1 kJ/mol)

{"isomer": "CO[C@]1([N+](=O)[O-])CCC[C@H](C)[C@@H]1S", "enthalpy_above_the_lowest_of_these_kj_per_mol": 8}
{"isomer": "CO[C@]1([N+](=O)[O-])CCC[C@H](C)[C@H]1S", "enthalpy_above_the_lowest_of_these_kj_per_mol": 12}
{"isomer": "CO[C@]1([N+](=O)[O-])CCC[C@@H](C)[C@H]1S", "enthalpy_above_the_lowest_of_these_kj_per_mol": 4}
{"isomer": "CO[C@]1([N+](=O)[O-])CCC[C@@H](C)[C@@H]1S", "enthalpy_above_the_lowest_of_these_kj_per_mol": 0}

### C7H6N2O3 (±2 kJ/mol)

{"isomer": "O=Cc1ccnc(CC(=O)O)n1", "enthalpy_above_the_lowest_of_these_kj_per_mol": 21}
{"isomer": "N#CC[C@H]1C(=O)NC(=O)[C@@H]1C=O", "enthalpy_above_the_lowest_of_these_kj_per_mol": 0}
{"isomer": "C#Cc1ncn(CO)c1C(=O)O", "enthalpy_above_the_lowest_of_these_kj_per_mol": 158}
{"isomer": "CC(=O)Oc1cc(CC#N)no1", "enthalpy_above_the_lowest_of_these_kj_per_mol": 193}
{"isomer": "OCc1coc2nnc(O)cc12", "enthalpy_above_the_lowest_of_these_kj_per_mol": 175}
{"isomer": "CC(=O)Oc1ncc(C=O)cn1", "enthalpy_above_the_lowest_of_these_kj_per_mol": 55}

### C7H18N2Si (±0.8 kJ/mol)

{"isomer": "CN(/C=C\\[Si](C)(C)C)CN", "enthalpy_above_the_lowest_of_these_kj_per_mol": 22}
{"isomer": "CN(/C=C/[Si](C)(C)C)CN", "enthalpy_above_the_lowest_of_these_kj_per_mol": 0}

### C10H9F3O3S (±1.1 kJ/mol)

{"isomer": "CS(=O)(=O)/C=C/c1cccc(OC(F)(F)F)c1", "enthalpy_above_the_lowest_of_these_kj_per_mol": 0}
{"isomer": "CS(=O)(=O)/C=C\\c1cccc(OC(F)(F)F)c1", "enthalpy_above_the_lowest_of_these_kj_per_mol": 19}